A distorted molecule, computed positions (Å) and forces (eV/Å, ±0.009). Atoms in the order of the SMILES, hydrogens last

## C#Cc1cc(OC)on1

Energy above the relaxed shape: 6.976 eV

{"atoms": ["C", "C", "C", "C", "C", "O", "C", "O", "N", "H", "H", "H", "H", "H"],
 "positions": [[-3.397, 0.392, 1.73], [-2.575, 0.139, 0.967], [-1.456, -0.179, 0.191], [-0.237, 0.042, 0.359], [0.325, -0.512, -0.754], [1.767, -0.473, -1.29], [2.476, 0.14, -0.42], [-0.621, -1.423, -1.642], [-1.722, -1.205, -0.877], [-4.321, 0.818, 2.333], [0.359, 0.58, 0.896], [2.573, 1.283, -0.692], [3.518, 0.049, -1.087], [2.703, -0.254, 0.341]],
 "forces": [[-7.89, 3.151, 5.926], [4.535, -1.451, -3.688], [-10.021, -5.922, -3.518], [6.258, -1.547, -4.607], [4.091, -3.26, -5.263], [-9.379, -3.507, -1.502], [5.839, 9.921, -12.042], [3.066, 4.532, 5.413], [-1.929, 2.519, 1.883], [2.728, -1.411, -1.602], [2.731, 3.34, 3.615], [-1.162, -1.442, 2.056], [-1.19, -0.083, 2.06], [2.325, -4.839, 11.267]]}

Bond to hydrogen, length, relaxed length, force on H away from its neighbour:
C1–H10 1.183 1.061 -3.456
C4–H11 0.966 1.073 5.555
C7–H12 1.179 1.090 -1.968
C7–H13 1.241 1.082 -2.101
C7–H14 0.887 1.089 12.418